## Reaction energies, calculated (isolated molecules, 298.15 K, ±3 kJ/mol)

reaction: heat of reaction (kJ/mol); Gibbs energy of reaction (kJ/mol)
CC(=O)NC1CC(S)OC1=O + chlorine, ClCl -> CC(=O)NC1CC(S)(Cl)OC1=O + hydrogen chloride, Cl: -116; -113
CC(=O)NC1CC(S)OC1=O + methane, C -> ethane, CC + O=CNC1CC(S)OC1=O: 39; 38
CC#CCC=O + water, O -> CC#CCC(O)O: -37; 13
CC#CCC=O + methane, C -> C#CCC=O + ethane, CC: 30; 31
CN(C)c1cccc(NCC(N)=O)c1 + chlorine, ClCl -> CN(CCl)c1cccc(NCC(N)=O)c1 + hydrogen chloride, Cl: -139; -135
CN(C)c1cccc(NCC(N)=O)c1 + methane, C -> acetamide, CC(N)=O + CNc1cccc(N(C)C)c1: 28; 12